Conformers (calculated, isolated molecules, atoms numbered as in the SMILES, hydrogens last, ±0.004 eV)

CC(=O)Oc1ncccn1:

conformer,shape,ΔE (eV)
1,C1-C2-O4-C5 180°; C2-O4-C5-N6 91°,0.000
2,C1-C2-O4-C5 32°; C2-O4-C5-N6 38°,0.153

CC(=O)c1ccnc(-c2ccc(Cl)cc2)n1:

conformer,shape,ΔE (eV)
1,C1-C2-C4-C5 -180°; N7-C8-C9-C10 180°,0.000
2,C1-C2-C4-C5 0°; N7-C8-C9-C10 0°,0.215

CC(=O)c1ccnc(-c2ccc([N+](=O)[O-])cc2)n1:

conformer,shape,ΔE (eV)
1,C1-C2-C4-C5 -180°; N7-C8-C9-C10 0°; C11-C12-N13-O14 0°,0.000
2,C1-C2-C4-C5 -1°; N7-C8-C9-C10 0°; C11-C12-N13-O14 0°,0.211

CC(=O)c1ccnc(-c2ccccc2)n1:

conformer,shape,ΔE (eV)
1,C1-C2-C4-C5 180°; N7-C8-C9-C10 -180°,0.000
2,C1-C2-C4-C5 0°; N7-C8-C9-C10 0°,0.222

CC(=O)c1ccnc(Br)n1:

conformer,shape,ΔE (eV)
1,C1-C2-C4-C5 -180°,0.000
2,C1-C2-C4-C5 0°,0.252

CC(=O)c1ccnc([N+](=O)[O-])n1:

conformer,shape,ΔE (eV)
1,C1-C2-C4-C5 -180°; N7-C8-N9-O10 179°,0.000
2,C1-C2-C4-C5 -1°; N7-C8-N9-O10 178°,0.278